Geometry and vibrations, computed (gas phase, Å, at the energy minimum)

COc1ccc(N(C)C)cc1, C9H13NO

Frequencies (harmonic, cm-1): 46, 71, 116, 178, 193, 226, 236, 277, 310, 366, 404, 424, 458, 492, 528, 548, 650, 699, 722, 803, 825, 830, 924, 956, 970, 1024, 1082, 1088, 1130, 1144, 1162, 1183, 1194, 1211, 1214, 1259, 1292, 1339, 1353, 1370, 1445, 1463, 1479, 1484, 1496, 1504, 1505, 1516, 1519, 1535, 1562, 1626, 1673, 2972, 2978, 3015, 3080, 3088, 3091, 3131, 3140, 3153, 3198, 3208, 3224, 3226
Zero-point energy: 542.0 kJ/mol
Entropy at 298.15 K (vibrations below 60 cm^-1 counted as 60): 428.3 J/(mol K)
Rotational constants (GHz): 3.176, 0.579, 0.496

24
C9H13NO
C 3.986 0.719 1.078
O 3.376 0.228 -0.096
C 2.020 0.072 -0.058
C 1.214 0.386 1.027
C -0.166 0.192 0.958
C -0.777 -0.330 -0.186
N -2.156 -0.574 -0.234
C -2.744 -0.695 -1.552
C -2.969 0.159 0.715
C 0.057 -0.626 -1.279
C 1.426 -0.433 -1.211
H 3.625 1.719 1.326
H 5.050 0.761 0.871
H 3.807 0.052 1.925
H 1.632 0.788 1.937
H -0.754 0.453 1.823
H -3.815 -0.847 -1.442
H -2.578 0.193 -2.177
H -2.344 -1.561 -2.074
H -2.733 -0.138 1.734
H -4.014 -0.083 0.538
H -2.840 1.246 0.632
H -0.357 -1.015 -2.195
H 2.053 -0.668 -2.059

COc1ccc(O[N+](=O)[O-])cc1, C7H7NO4

Frequencies (harmonic, cm-1): 38, 62, 66, 109, 194, 244, 268, 343, 392, 405, 431, 493, 520, 576, 644, 655, 735, 754, 794, 816, 824, 852, 896, 952, 973, 1028, 1081, 1119, 1174, 1183, 1209, 1214, 1292, 1324, 1335, 1344, 1453, 1481, 1508, 1517, 1549, 1640, 1658, 1731, 3026, 3096, 3164, 3202, 3204, 3217, 3229
Zero-point energy: 365.0 kJ/mol
Entropy at 298.15 K (vibrations below 60 cm^-1 counted as 60): 429.4 J/(mol K)
Rotational constants (GHz): 3.160, 0.443, 0.425

19
C7H7NO4
C 0.713 0.493 -3.278
O -0.202 -0.305 -2.550
C -0.088 -0.297 -1.199
C 0.856 0.448 -0.496
C 0.885 0.379 0.895
C -0.020 -0.426 1.558
O 0.059 -0.544 2.944
N -0.768 0.422 3.641
O -0.693 0.298 4.826
O -1.395 1.191 2.971
C -0.965 -1.172 0.866
C -0.997 -1.108 -0.514
H 0.470 0.344 -4.324
H 0.604 1.548 -3.025
H 1.741 0.178 -3.095
H 1.566 1.077 -1.008
H 1.610 0.947 1.460
H -1.659 -1.795 1.412
H -1.716 -1.677 -1.085

CP(C)c1ccc(-c2ccc(C#N)cc2)cc1, C15H14NP

Frequencies (harmonic, cm-1): 24, 38, 57, 71, 97, 136, 154, 175, 201, 205, 229, 248, 256, 320, 350, 405, 409, 413, 427, 478, 535, 555, 565, 572, 642, 657, 689, 723, 733, 736, 751, 808, 823, 836, 855, 858, 871, 891, 916, 968, 976, 980, 992, 994, 1023, 1039, 1046, 1125, 1130, 1133, 1200, 1208, 1226, 1284, 1304, 1316, 1318, 1327, 1335, 1342, 1417, 1442, 1465, 1467, 1477, 1480, 1526, 1556, 1587, 1613, 1647, 1660, 2280, 3028, 3032, 3115, 3116, 3130, 3131, 3171, 3175, 3188, 3190, 3193, 3194, 3210, 3212
Zero-point energy: 644.0 kJ/mol
Entropy at 298.15 K (vibrations below 60 cm^-1 counted as 60): 535.3 J/(mol K)
Rotational constants (GHz): 1.883, 0.144, 0.140

31
C15H14NP
C 2.006 -3.352 -2.618
P 1.923 -3.517 -0.788
C 3.643 -3.014 -0.380
C 1.011 -1.983 -0.371
C 1.415 -0.705 -0.771
C 0.675 0.417 -0.433
C -0.499 0.299 0.319
C -1.289 1.495 0.679
C -1.907 1.592 1.929
C -2.653 2.709 2.270
C -2.791 3.755 1.357
C -3.565 4.910 1.705
N -4.193 5.841 1.989
C -2.180 3.673 0.105
C -1.436 2.551 -0.225
C -0.906 -0.973 0.721
C -0.160 -2.096 0.380
H 1.014 -3.499 -3.040
H 2.385 -2.378 -2.931
H 2.662 -4.129 -3.011
H 3.740 -2.890 0.698
H 4.319 -3.810 -0.692
H 3.943 -2.090 -0.874
H 2.323 -0.578 -1.347
H 1.020 1.397 -0.734
H -1.783 0.794 2.648
H -3.121 2.781 3.241
H -2.298 4.482 -0.601
H -0.984 2.483 -1.204
H -1.823 -1.090 1.283
H -0.492 -3.077 0.695

CP(C)c1ccc([C@H]2CO2)cc1, C10H13OP

Frequencies (harmonic, cm-1): 33, 50, 80, 123, 150, 202, 204, 215, 243, 269, 298, 378, 406, 414, 470, 554, 633, 648, 692, 723, 740, 787, 824, 842, 862, 868, 890, 908, 917, 968, 976, 995, 1010, 1037, 1101, 1117, 1128, 1156, 1174, 1200, 1232, 1280, 1306, 1316, 1326, 1339, 1409, 1444, 1465, 1468, 1477, 1479, 1525, 1538, 1609, 1652, 3028, 3030, 3108, 3115, 3116, 3129, 3130, 3138, 3168, 3170, 3185, 3195, 3207
Zero-point energy: 537.5 kJ/mol
Entropy at 298.15 K (vibrations below 60 cm^-1 counted as 60): 462.7 J/(mol K)
Rotational constants (GHz): 2.282, 0.369, 0.355

25
C10H13OP
C -0.432 -2.926 1.785
P -1.453 -2.409 0.346
C -0.593 -3.363 -0.969
C -0.776 -0.735 0.036
C -1.677 0.319 -0.122
C -1.227 1.611 -0.374
C 0.135 1.876 -0.461
C 0.604 3.266 -0.690
C 1.597 3.889 0.191
O 1.957 3.432 -1.113
C 1.045 0.830 -0.310
C 0.591 -0.458 -0.066
H -0.704 -2.332 2.655
H -0.648 -3.972 2.006
H 0.638 -2.821 1.602
H -0.808 -4.423 -0.830
H -0.977 -3.063 -1.943
H 0.488 -3.218 -0.953
H -2.738 0.121 -0.051
H -1.941 2.416 -0.503
H -0.100 3.919 -1.194
H 1.999 3.300 1.006
H 1.603 4.963 0.319
H 2.103 1.034 -0.406
H 1.315 -1.257 0.039